# Enthalpies of isomers, computed (isolated molecules, 298.15 K)

## C6H14NOP (±1.7 kJ/mol)

isomer	enthalpy above the lowest of these (kJ/mol)
CC[C@@H](CP(C)C)N=O	1.5
CCC[C@@H](N=O)P(C)C	0.0

## C8H12O2 (±0.8 kJ/mol)

isomer	enthalpy above the lowest of these (kJ/mol)
C=C(C)CC(=O)/C=C(\C)O	41.8
C=C(C)CC(=O)/C=C(/C)O	0.0

## C12H23BO4 (±3 kJ/mol)

isomer	enthalpy above the lowest of these (kJ/mol)
OB(O)[C@@H]1CCO[C@H]([C@H](O)C2CCCC2)CC1	43.0
CO[C@@]1(O)C[C@H]2CCCCCC[C@@H]2[C@@H]1B(O)O	9.7
CCO[C@@H]1CC[C@H]2C[C@@H](C)OC[C@@H]2[C@@H]1B(O)O	0.0

## C7H13NO2 (±1.9 kJ/mol)

isomer	enthalpy above the lowest of these (kJ/mol)
C=C(CN)CO/C=C\CO	88.5
CC(=O)C/C(=N\O)C(C)C	36.0
CC(=O)CCN(C)/C=C\O	0.0

## C19H24N2OS (±1.4 kJ/mol)

isomer	enthalpy above the lowest of these (kJ/mol)
CO[C@@H](C[C@H]1CNC[C@@H]2SNC[C@@H]12)c1ccc2ccccc2c1	13.1
CO[C@@H](C[C@@H]1CNC[C@H]2SNC[C@H]12)c1ccc2ccccc2c1	5.3
CO[C@@H](C[C@@H]1CNC[C@@H]2SNC[C@@H]12)c1ccc2ccccc2c1	1.7
CO[C@@H](C[C@@H]1CNC[C@H]2SNC[C@@H]12)c1ccc2ccccc2c1	0.0

## C5H9BrO2 (±1.5 kJ/mol)

isomer	enthalpy above the lowest of these (kJ/mol)
CC(=O)O[C@@H](C)CBr	37.7
CC(C)(CBr)C(=O)O	9.5
CC(C)(Br)CC(=O)O	0.0